Enthalpies of isomers, calculated (isolated molecules, 298.15 K)

C10H11BO2S (±0.03 eV):

isomer: relative enthalpy (eV)
OB(O)/C=C/C=C/C=C/c1cccs1: 0.297
OB(O)[C@H]1C=C[C@@H](c2cccs2)C=C1: 0.000

C9H15N4O4P (±0.012 eV):

C[P@@](CC(=O)O)[C@@](N)(COC1CC1)c1nnon1: 0.022
C[P@@](CC(=O)O)[C@](N)(COC1CC1)c1nnon1: 0.000

C6H7ClO (±0.008 eV):

C=C/C=C(/C)C(=O)Cl: 0.109
C=C/C=C(\C)C(=O)Cl: 0.000

C16H18N2O (±0.04 eV):

C(=N\c1ccc2ccccc2c1)/[C@@H]1CCNCOC1: 0.175
CC(C)(C)c1cccc(/N=N/c2ccccc2O)c1: 0.044
CC(C)C1(C(=O)c2cnc3ccccc3n2)CCC1: 0.000

C10H16N6O4 (±0.04 eV):

CC[C@@]1(NO)N[C@@]2(C#N)CC[C@](/C=N/O)([N+](=O)[O-])N[C@@H]12: 3.068
NN(CCO)[C@@H]1C[C@H](OCc2ncnnc2/C=N/O)O1: 1.569
C[C@@](O)(c1cncnn1)N1CCCN[C@@]1(CO)[N+](=O)[O-]: 0.652
N[C@@H](C(=O)O)N1CC[C@H](Cc2nnon2)[C@@H](/C=N/O)C1: 0.000

C6H11NO2 (±0.018 eV):

CN(C)[C@@H](O)/C=C/C=O: 0.854
CC(=O)[C@@H](O)/C=C/CN: 0.318
CC(=O)/C=C/[C@@H](O)CN: 0.182
CC(=O)C[C@@H](O)/C=C\N: 0.000

C6H8O6 (±0.02 eV):

COC(=O)CC(=O)OOC(C)=O: 2.864
CC(=O)OCC(=O)OOC(C)=O: 2.762
COCC(=O)OC(=O)CC(=O)O: 0.868
O=C(O)CC(=O)OC(=O)CCO: 0.328
COC(=O)COC(=O)CC(=O)O: 0.308
COC(=O)CC(=O)OCC(=O)O: 0.260
CC(=O)OCC(=O)OCC(=O)O: 0.169
CC(=O)OCOC(=O)CC(=O)O: 0.000

C9H16O2 (±0.009 eV):

C=C[C@@H](CCO)O/C=C/CC: 0.018
C=C[C@@H](CCO)O/C=C\CC: 0.000